Distorted molecules, calculated positions (Å), relaxed positions (Å), forces (eV/Å, ±0.009) and work on the way back, half of force times distance (eV). Atoms in the order of the SMILES, hydrogens last

**O=CC[C@H](O)[C@H](O)Oc1ccccc1**

26
positions, relaxed positions, forces, work
O -2.813 1.859 0.173 -2.813 1.859 0.173 0.006 0.027 0.045 0.000
C -2.222 2.399 1.083 -2.222 2.399 1.083 -0.036 -0.050 -0.074 0.000
C -0.739 2.565 1.203 -0.739 2.565 1.203 0.024 -0.271 -0.093 0.000
C 0.124 2.388 -0.046 0.124 2.388 -0.046 0.614 -0.362 -0.614 0.000
O -0.178 3.363 -1.020 -0.178 3.363 -1.020 -0.005 0.063 0.024 0.000
C 0.166 0.987 -0.738 0.095 0.996 -0.689 -5.374 0.914 3.643 0.284
O -0.991 0.820 -1.540 -0.991 0.820 -1.540 0.978 -0.098 -0.442 0.000
O 0.126 0.074 0.375 0.126 0.074 0.375 0.583 0.205 -0.932 0.000
C 0.514 -1.213 0.091 0.514 -1.213 0.091 0.007 -0.031 0.146 0.000
C 0.599 -1.733 -1.197 0.599 -1.733 -1.197 0.027 -0.074 0.016 0.000
C 1.021 -3.051 -1.365 1.021 -3.051 -1.365 -0.024 0.043 -0.054 0.000
C 1.338 -3.846 -0.274 1.338 -3.846 -0.274 0.009 -0.019 0.044 0.000
C 1.232 -3.316 1.009 1.232 -3.316 1.009 -0.015 0.028 0.003 0.000
C 0.824 -2.003 1.194 0.824 -2.003 1.194 0.015 -0.087 -0.016 0.000
H -2.800 2.801 1.930 -2.800 2.801 1.930 -0.008 0.009 0.016 0.000
H -0.416 1.873 1.986 -0.416 1.873 1.986 -0.014 0.021 -0.014 0.000
H -0.564 3.571 1.593 -0.564 3.571 1.593 0.028 -0.003 -0.047 0.000
H 1.152 2.564 0.270 1.152 2.564 0.270 0.049 0.166 0.084 0.000
H -0.772 2.947 -1.655 -0.772 2.947 -1.655 -0.011 -0.022 0.017 0.000
H 0.984 0.874 -1.310 0.984 0.874 -1.310 2.792 -0.514 -2.012 0.000
H -1.795 1.024 -1.028 -1.795 1.024 -1.028 0.355 0.064 0.252 0.000
H 0.314 -1.140 -2.052 0.314 -1.140 -2.052 -0.007 -0.008 -0.007 0.000
H 1.085 -3.454 -2.366 1.085 -3.454 -2.366 0.003 -0.001 0.013 0.000
H 1.659 -4.867 -0.417 1.659 -4.867 -0.417 -0.002 0.004 -0.005 0.000
H 1.474 -3.923 1.870 1.474 -3.923 1.870 0.003 -0.011 0.003 0.000
H 0.745 -1.574 2.183 0.745 -1.574 2.183 0.003 0.006 0.006 0.000

Sum of the work: 0.284 eV. Energy above the relaxed shape: 0.270 eV

**C=C(C#N)CO/C=C/C#CC**

20
positions, relaxed positions, forces, work
C 1.302 -3.533 -1.410 1.364 -3.518 -1.321 3.485 -1.534 4.271 0.287
C 1.629 -2.786 -0.252 1.715 -2.776 -0.268 1.094 -1.346 -3.627 0.069
C 2.799 -3.047 0.519 2.755 -3.208 0.622 5.082 -3.844 6.170 0.515
N 3.652 -3.472 1.361 3.586 -3.518 1.366 -5.462 3.110 -5.767 0.094
C 1.043 -1.442 -0.071 1.096 -1.458 0.098 3.512 -4.565 9.568 0.938
O 0.141 -1.263 -0.876 0.096 -1.149 -0.844 -7.396 5.684 -5.515 0.402
C -0.429 0.066 -0.700 -0.559 0.021 -0.656 -3.372 0.248 -0.380 0.205
C -0.310 0.940 0.401 -0.362 0.907 0.332 -0.042 -2.311 -2.588 0.129
C -1.150 2.099 0.437 -1.132 2.103 0.403 -2.176 3.795 0.050 -0.013
C -1.865 3.163 0.426 -1.774 3.124 0.487 5.730 -8.685 0.705 0.452
C -2.428 4.336 0.709 -2.555 4.353 0.581 -6.381 6.735 -2.991 0.654
H 1.817 -4.587 -1.566 1.858 -4.455 -1.521 -1.360 2.571 0.057 0.143
H 0.585 -3.073 -1.981 0.582 -3.183 -1.983 -1.642 0.239 -1.663 -0.009
H 0.584 -1.590 1.135 0.668 -1.515 1.104 0.849 0.540 -2.343 0.092
H 1.747 -0.709 0.117 1.864 -0.678 0.107 1.728 1.724 -0.218 0.129
H -1.395 0.249 -1.417 -1.299 0.178 -1.425 2.948 -0.651 1.540 0.158
H 0.415 0.651 1.159 0.380 0.744 1.099 -0.289 0.683 0.138 0.033
H -3.647 4.264 0.459 -3.615 4.147 0.449 2.618 -0.077 0.379 0.044
H -2.172 5.088 -0.364 -2.249 5.066 -0.182 -0.468 -1.435 3.617 0.363
H -2.592 4.864 1.714 -2.419 4.819 1.555 1.542 -0.884 -1.403 0.265

Sum of the work: 4.951 eV. Energy above the relaxed shape: 5.281 eV

**C[SiH2]CC=O**

13
positions, relaxed positions, forces, work
C -0.015 -1.771 0.442 -0.015 -1.764 0.367 1.158 -2.792 -0.831 0.021
Si 0.061 -0.078 1.046 0.070 -0.042 1.058 0.953 1.207 1.266 0.034
C 0.467 1.196 -0.351 0.519 1.184 -0.310 3.404 -2.531 1.352 0.131
C -0.478 1.131 -1.396 -0.530 1.180 -1.367 -3.881 3.575 -0.983 0.174
O -0.518 0.465 -2.391 -0.510 0.466 -2.345 0.440 -0.790 -0.103 -0.001
H -0.362 -2.631 1.167 -0.307 -2.481 1.133 0.623 1.928 -1.411 0.186
H 1.023 -2.091 -0.026 0.952 -2.066 -0.034 -2.060 0.539 0.924 0.076
H -0.716 -1.669 -0.414 -0.740 -1.812 -0.445 0.261 -0.586 0.362 0.033
H 1.125 0.158 2.130 1.097 0.071 2.113 -0.584 -0.122 -0.722 0.020
H -1.223 0.272 1.639 -1.234 0.357 1.630 -0.375 0.198 0.105 0.010
H 0.587 2.107 0.208 0.612 2.176 0.133 -0.225 0.607 -0.266 0.028
H 1.491 0.812 -0.718 1.474 0.875 -0.738 -1.341 0.660 0.511 0.027
H -1.374 1.989 -1.244 -1.388 1.855 -1.194 1.627 -1.893 -0.206 0.110

Sum of the work: 0.850 eV. Energy above the relaxed shape: 0.887 eV

**C#CC[C@H](C=C)S/C=C\Br**

19
positions, relaxed positions, forces, work
C -1.667 -2.719 -2.164 -1.667 -2.719 -2.164 -0.007 -0.005 -0.006 0.000
C -0.744 -1.981 -1.935 -0.744 -1.981 -1.935 0.012 0.008 0.008 0.000
C 0.365 -1.083 -1.625 0.365 -1.083 -1.625 -0.010 0.005 -0.007 0.000
C 0.162 -0.376 -0.278 0.162 -0.376 -0.278 0.007 0.048 -0.035 0.000
C -1.032 0.518 -0.280 -1.032 0.518 -0.280 0.109 -0.118 0.029 0.000
C -2.028 0.420 0.598 -2.028 0.420 0.598 5.084 -4.011 0.241 0.000
S 1.700 0.574 0.000 1.700 0.574 0.000 -0.010 -0.009 -0.009 0.000
C 1.356 1.245 1.568 1.356 1.245 1.568 -0.011 -0.011 -0.013 0.000
C 2.211 1.986 2.271 2.211 1.986 2.271 0.017 0.023 0.027 0.000
Br 3.930 2.402 1.640 3.930 2.402 1.640 -0.001 -0.005 0.003 0.000
H -2.480 -3.368 -2.378 -2.480 -3.368 -2.378 0.001 -0.003 0.003 0.000
H 1.298 -1.647 -1.601 1.298 -1.647 -1.601 0.003 0.002 -0.003 0.000
H 0.461 -0.331 -2.412 0.461 -0.331 -2.412 0.002 -0.010 0.006 0.000
H 0.074 -1.124 0.510 0.074 -1.124 0.510 -0.006 -0.009 0.013 0.000
H -1.048 1.283 -1.049 -1.048 1.283 -1.049 -0.013 -0.001 0.011 0.000
H -2.775 1.007 0.565 -2.877 1.088 0.560 -5.265 4.144 -0.235 0.437
H -2.025 -0.341 1.367 -2.025 -0.341 1.367 0.088 -0.044 -0.024 0.000
H 0.370 1.055 1.972 0.370 1.055 1.972 -0.001 -0.001 -0.003 0.000
H 1.977 2.402 3.236 1.977 2.402 3.236 0.001 -0.005 -0.006 0.000

Sum of the work: 0.437 eV. Energy above the relaxed shape: 0.382 eV